# Bond lengths and angles of C=C(C)/C(C)=C\B(O)O (calculated, isolated molecules, atoms numbered as in the SMILES, hydrogens last)

| bond | length (Å) |
| --- | --- |
| C1=C2 | 1.339 |
| C2-C3 | 1.503 |
| C2-C4 | 1.489 |
| C4-C5 | 1.505 |
| C4=C6 | 1.346 |
| C6-B7 | 1.562 |
| B7-O8 | 1.365 |
| B7-O9 | 1.364 |
| C1-H10 | 1.082 |
| C1-H11 | 1.081 |
| C3-H12 | 1.088 |
| C3-H13 | 1.090 |
| C3-H14 | 1.091 |
| C5-H15 | 1.091 |
| C5-H16 | 1.087 |
| C5-H17 | 1.091 |
| C6-H18 | 1.087 |
| O8-H19 | 0.960 |
| O9-H20 | 0.961 |

| angle | value (degrees) |
| --- | --- |
| C1-C2-C3 | 121.9 |
| C1-C2-C4 | 121.2 |
| C3-C2-C4 | 116.8 |
| C2-C4-C5 | 114.5 |
| C2-C4-C6 | 123.7 |
| C5-C4-C6 | 121.8 |
| C4-C6-B7 | 129.1 |
| C6-B7-O8 | 116.0 |
| C6-B7-O9 | 126.3 |
| O8-B7-O9 | 117.7 |